## Enthalpies of homolysis, computed (gas phase, 298.15 K, ±0.02 eV)

### N#COc1nnns1

| bond | radicals formed | enthalpy of homolysis (eV) |
| --- | --- | --- |
| C-O | [C]#N + [O]c1nnns1 | 3.452 |
| C-O | N#C[O] + [c]1nnns1 | 3.106 |

### N#Cc1ccnnc1

| bond | radicals formed | enthalpy of homolysis (eV) |
| --- | --- | --- |
| C-C | [C]#N + [c]1ccnnc1 | 5.571 |
| C-H | N#Cc1[c]cnnc1 + [H] | 4.909 |
| C-H | N#Cc1[c]nncc1 + [H] | 4.782 |
| C-H | N#Cc1c[c]nnc1 + [H] | 4.758 |

### N#Cc1ccsc1N

| bond | radicals formed | enthalpy of homolysis (eV) |
| --- | --- | --- |
| C-C | [C]#N + Nc1[c]ccs1 | 6.078 |
| C-H | N#Cc1c[c]sc1N + [H] | 5.147 |
| C-H | N#Cc1[c]csc1N + [H] | 5.058 |
| C-N | N#Cc1[c]scc1 + [NH2] | 4.768 |
| N-H | N#Cc1ccsc1[NH] + [H] | 3.667 |

### N#Cc1cn[nH]c1

| bond | radicals formed | enthalpy of homolysis (eV) |
| --- | --- | --- |
| C-C | [C]#N + [c]1cn[nH]c1 | 6.138 |
| C-H | N#Cc1[c][nH]nc1 + [H] | 5.257 |
| C-H | N#Cc1[c]n[nH]c1 + [H] | 5.165 |
| N-H | N#CC1=C[N]N=C1 + [H] | 4.823 |